**Calculated geometry (isolated molecules, Å, at the energy minimum)**

C=CO[C@@H](/C=C/C=O)c1ccccc1, C12H12O2:

26
C=CO[C@@H](/C=C/C=O)c1ccccc1
C 1.373 -2.262 -1.565
C 0.469 -1.512 -2.195
O 0.010 -0.281 -1.846
C 0.590 0.316 -0.702
C 0.236 1.771 -0.710
C -0.507 2.390 -1.632
C -0.784 3.824 -1.491
O -1.437 4.471 -2.279
C 0.114 -0.317 0.591
C 0.994 -0.479 1.657
C 0.548 -1.018 2.860
C -0.781 -1.400 2.998
C -1.662 -1.239 1.933
C -1.218 -0.694 0.734
H 1.631 -3.214 -2.000
H 1.845 -1.982 -0.638
H -0.009 -1.837 -3.107
H 1.681 0.222 -0.759
H 0.620 2.336 0.134
H -0.915 1.872 -2.488
H -0.347 4.299 -0.594
H 2.033 -0.193 1.545
H 1.239 -1.145 3.682
H -1.128 -1.825 3.929
H -2.696 -1.536 2.037
H -1.899 -0.567 -0.096

Rotational constants (GHz): 0.952, 0.426, 0.339

C=CO[C@@H](/C=C\C=O)c1ccccc1, C12H12O2:

26
C=CO[C@@H](/C=C\C=O)c1ccccc1
C -1.910 -1.171 -1.983
C -1.604 -2.083 -1.061
O -1.007 -1.891 0.145
C -0.724 -0.542 0.507
C -0.406 -0.608 1.970
C -0.747 0.274 2.920
C -1.553 1.489 2.713
O -1.827 1.979 1.637
C 0.473 0.010 -0.242
C 1.532 -0.829 -0.583
C 2.645 -0.316 -1.238
C 2.710 1.038 -1.550
C 1.655 1.877 -1.208
C 0.538 1.366 -0.556
H -1.680 -0.122 -1.886
H -2.400 -1.506 -2.882
H -1.823 -3.132 -1.199
H -1.597 0.084 0.326
H 0.172 -1.481 2.252
H -0.447 0.082 3.942
H -1.919 1.962 3.639
H 1.471 -1.883 -0.353
H 3.460 -0.973 -1.508
H 3.575 1.436 -2.062
H 1.697 2.929 -1.454
H -0.286 2.013 -0.285

Rotational constants (GHz): 0.834, 0.592, 0.448